Calculated bond lengths and angles (isolated molecules, atoms numbered as in the SMILES, hydrogens last)

C[C@@H](CCCc1ccccc1)OP(=O)(O)O:

bond: length (Å)
- C1-C2: 1.510
- C2-C3: 1.519
- C3-C4: 1.528
- C4-C5: 1.537
- C5-C6: 1.507
- C6:C7: 1.398
- C7:C8: 1.388
- C8:C9: 1.394
- C9:C10: 1.390
- C10:C11: 1.395
- C2-O12: 1.452
- O12-P13: 1.568
- P13=O14: 1.460
- P13-O15: 1.575
- P13-O16: 1.584
- C11:C6: 1.393
- C1-H17: 1.088
- C1-H18: 1.090
- C1-H19: 1.089
- C2-H20: 1.091
- C3-H21: 1.090
- C3-H22: 1.092
- C4-H23: 1.092
- C4-H24: 1.092
- C5-H25: 1.092
- C5-H26: 1.091
- C7-H27: 1.083
- C8-H28: 1.081
- C9-H29: 1.081
- C10-H30: 1.081
- C11-H31: 1.082
- O15-H32: 0.960
- O16-H33: 0.967

angle: value (degrees)
- C1-C2-C3: 113.8
- C1-C2-O12: 106.7
- C3-C2-O12: 108.6
- C2-C3-C4: 114.1
- C3-C4-C5: 114.2
- C4-C5-C6: 113.4
- C5-C6-C7: 120.7
- C5-C6-C11: 120.9
- C7-C6-C11: 118.4
- C6-C7-C8: 121.0
- C7-C8-C9: 120.1
- C8-C9-C10: 119.5
- C9-C10-C11: 120.0
- C10-C11-C6: 121.0

C=C(C)CC(=S)[C@@H]1CO1:

bond: length (Å)
- C1=C2: 1.334
- C2-C3: 1.498
- C2-C4: 1.515
- C4-C5: 1.507
- C5=S6: 1.624
- C5-C7: 1.486
- C7-C8: 1.473
- C8-O9: 1.423
- O9-C7: 1.429
- C1-H10: 1.082
- C1-H11: 1.081
- C3-H12: 1.088
- C3-H13: 1.091
- C3-H14: 1.091
- C4-H15: 1.089
- C4-H16: 1.090
- C7-H17: 1.083
- C8-H18: 1.081
- C8-H19: 1.082

angle: value (degrees)
- C1-C2-C3: 122.6
- C1-C2-C4: 120.7
- C3-C2-C4: 116.7
- C2-C4-C5: 113.4
- C4-C5-S6: 123.2
- C4-C5-C7: 118.1
- S6-C5-C7: 118.8
- C5-C7-C8: 121.7
- C5-C7-O9: 117.8
- C8-C7-O9: 58.7
- C7-C8-O9: 59.1
- C8-O9-C7: 62.2

CSCC(=N)OCc1ccc(N)cc1:

bond: length (Å)
- C1-S2: 1.802
- S2-C3: 1.795
- C3-C4: 1.514
- C4=N5: 1.266
- C4-O6: 1.344
- O6-C7: 1.445
- C7-C8: 1.498
- C8:C9: 1.393
- C9:C10: 1.388
- C10:C11: 1.396
- C11-N12: 1.397
- C11:C13: 1.397
- C13:C14: 1.387
- C14:C8: 1.394
- C1-H15: 1.088
- C1-H16: 1.088
- C1-H17: 1.087
- C3-H18: 1.090
- C3-H19: 1.089
- N5-H20: 1.018
- C7-H21: 1.087
- C7-H22: 1.087
- C9-H23: 1.081
- C10-H24: 1.083
- N12-H25: 1.006
- N12-H26: 1.006
- C13-H27: 1.082
- C14-H28: 1.083

angle: value (degrees)
- C1-S2-C3: 98.6
- S2-C3-C4: 114.4
- C3-C4-N5: 128.0
- C3-C4-O6: 109.1
- N5-C4-O6: 122.8
- C4-O6-C7: 116.3
- O6-C7-C8: 111.5
- C7-C8-C9: 121.5
- C7-C8-C14: 120.2
- C9-C8-C14: 118.3
- C8-C9-C10: 120.9
- C9-C10-C11: 120.5
- C10-C11-N12: 120.6
- C10-C11-C13: 118.8

CC(=O)O/C=C\N(C)Cc1ccco1:

bond: length (Å)
- C1-C2: 1.497
- C2=O3: 1.200
- C2-O4: 1.358
- O4-C5: 1.392
- C5=C6: 1.337
- C6-N7: 1.385
- N7-C8: 1.452
- N7-C9: 1.446
- C9-C10: 1.497
- C10:C11: 1.357
- C11:C12: 1.435
- C12:C13: 1.353
- C13:O14: 1.364
- O14:C10: 1.363
- C1-H15: 1.084
- C1-H16: 1.087
- C1-H17: 1.090
- C5-H18: 1.077
- C6-H19: 1.082
- C8-H20: 1.089
- C8-H21: 1.088
- C8-H22: 1.095
- C9-H23: 1.092
- C9-H24: 1.088
- C11-H25: 1.076
- C12-H26: 1.075
- C13-H27: 1.074

angle: value (degrees)
- C1-C2-O3: 126.3
- C1-C2-O4: 110.3
- O3-C2-O4: 123.4
- C2-O4-C5: 115.7
- O4-C5-C6: 122.5
- C5-C6-N7: 131.3
- C6-N7-C8: 115.7
- C6-N7-C9: 120.8
- C8-N7-C9: 115.0
- N7-C9-C10: 114.5
- C9-C10-C11: 134.2
- C9-C10-O14: 115.5
- C11-C10-O14: 110.3
- C10-C11-C12: 106.2

CN(c1ccccn1)C1CCNCC1:

bond: length (Å)
- C1-N2: 1.447
- N2-C3: 1.374
- C3:C4: 1.413
- C4:C5: 1.380
- C5:C6: 1.393
- C6:C7: 1.384
- C7:N8: 1.334
- N2-C9: 1.460
- C9-C10: 1.528
- C10-C11: 1.521
- C11-N12: 1.458
- N12-C13: 1.458
- C13-C14: 1.522
- N8:C3: 1.341
- C14-C9: 1.525
- C1-H15: 1.094
- C1-H16: 1.085
- C1-H17: 1.091
- C4-H18: 1.078
- C5-H19: 1.081
- C6-H20: 1.079
- C7-H21: 1.083
- C9-H22: 1.088
- C10-H23: 1.093
- C10-H24: 1.091
- C11-H25: 1.101
- C11-H26: 1.090
- N12-H27: 1.011
- C13-H28: 1.101
- C13-H29: 1.089
- C14-H30: 1.091
- C14-H31: 1.091

angle: value (degrees)
- C1-N2-C3: 118.3
- C1-N2-C9: 118.3
- C3-N2-C9: 120.0
- N2-C3-C4: 120.9
- N2-C3-N8: 117.7
- C4-C3-N8: 121.4
- C3-C4-C5: 118.8
- C4-C5-C6: 119.9
- C5-C6-C7: 117.1
- C6-C7-N8: 124.4
- C7-N8-C3: 118.4
- N2-C9-C10: 112.2
- N2-C9-C14: 112.3
- C10-C9-C14: 110.8

CNCN(C(=O)[C@@H](CCO)/N=C\c1ncn[nH]1)c1nnsc1F:

bond: length (Å)
- C1-N2: 1.463
- N2-C3: 1.454
- C3-N4: 1.454
- N4-C5: 1.400
- C5=O6: 1.207
- C5-C7: 1.530
- C7-C8: 1.537
- C8-C9: 1.521
- C9-O10: 1.420
- C7-N11: 1.452
- N11=C12: 1.273
- C12-C13: 1.468
- C13:N14: 1.331
- N14:C15: 1.350
- C15:N16: 1.325
- N16:N17: 1.346
- N4-C18: 1.401
- C18:N19: 1.359
- N19:N20: 1.293
- N20:S21: 1.678
- S21:C22: 1.694
- C22-F23: 1.312
- N17:C13: 1.349
- C22:C18: 1.370
- C1-H24: 1.090
- C1-H25: 1.094
- C1-H26: 1.087
- N2-H27: 1.016
- C3-H28: 1.092
- C3-H29: 1.087
- C7-H30: 1.094
- C8-H31: 1.091
- C8-H32: 1.092
- C9-H33: 1.090
- C9-H34: 1.090
- O10-H35: 0.958
- C12-H36: 1.086
- C15-H37: 1.076
- N17-H38: 1.031

angle: value (degrees)
- C1-N2-C3: 112.3
- N2-C3-N4: 110.6
- C3-N4-C5: 121.6
- C3-N4-C18: 115.8
- C5-N4-C18: 116.3
- N4-C5-O6: 121.1
- N4-C5-C7: 115.9
- O6-C5-C7: 122.8
- C5-C7-C8: 109.5
- C5-C7-N11: 109.6
- C8-C7-N11: 107.7
- C7-C8-C9: 112.9
- C8-C9-O10: 111.2
- C7-N11-C12: 121.1